Electron affinities of radicals, computed (gas phase, 298.15 K, machine-learned potential, ±0.6 kcal/mol)

| radical | anion | electron affinity (kcal/mol) |
| --- | --- | --- |
| [CH2]C(=O)C1CC(Cl)CS1 | [CH2-]C(=O)C1CC(Cl)CS1 | 52.7 |
| CC(=O)[C]1CC(Cl)CS1 | CC(=O)[C-]1CC(Cl)CS1 | 39.6 |
| [CH2]C(=O)C1CC(F)C1 | [CH2-]C(=O)C1CC(F)C1 | 49.3 |
| CC(=O)[C]1CC(F)C1 | CC(=O)[C-]1CC(F)C1 | 41.1 |
| [CH2]C(=O)C1CC(S(C)(=O)=O)Cc2cnncc21 | [CH2-]C(=O)C1CC(S(C)(=O)=O)Cc2cnncc21 | 67.2 |
| CC(=O)[C]1CC(S(C)(=O)=O)Cc2cnncc21 | CC(=O)[C-]1CC(S(C)(=O)=O)Cc2cnncc21 | 68.3 |
| CC(=O)C1C[C](S(C)(=O)=O)Cc2cnncc21 | CC(=O)C1C[C-](S(C)(=O)=O)Cc2cnncc21 | 58.3 |
| [CH2]S(=O)(=O)C1Cc2cnncc2C(C(C)=O)C1 | [CH2-]S(=O)(=O)C1Cc2cnncc2C(C(C)=O)C1 | 63.6 |